Conformers (calculated, gas phase, atoms numbered as in the SMILES, hydrogens last, ±0.004 eV):

C#Cc1cc(C(=O)Nc2c(OC)sc(NO)c2N)cc(N)n1

conformer	shape	energy above the lowest (eV)
1	C4-C5-C6-O7 157°; C5-C6-N8-C9 -174°; C6-N8-C9-C10 136°; C9-C10-O11-C12 -177°; S13-C14-N15-O16 -63°; hydrogen bond N18-H···O7 1.99 Å	0.000
2	C4-C5-C6-O7 27°; C5-C6-N8-C9 175°; C6-N8-C9-C10 -140°; C9-C10-O11-C12 176°; S13-C14-N15-O16 118°; hydrogen bond N18-H···O7 1.95 Å	0.085
3	C4-C5-C6-O7 24°; C5-C6-N8-C9 175°; C6-N8-C9-C10 -149°; C9-C10-O11-C12 180°; S13-C14-N15-O16 -111°; hydrogen bond N18-H···O7 1.96 Å	0.151
4	C4-C5-C6-O7 160°; C5-C6-N8-C9 -173°; C6-N8-C9-C10 136°; C9-C10-O11-C12 -95°; S13-C14-N15-O16 -56°; hydrogen bond N18-H···O7 2.03 Å	0.171

CN(C)CNC(=O)[C@H](N)CN

conformer	shape	energy above the lowest (eV)
1	C1-N2-C4-N5 63°; N2-C4-N5-C6 -97°; C4-N5-C6-O7 -4°; N5-C6-C8-N9 -23°; C6-C8-N9-H22 159°; hydrogen bond N5-H···N9 2.13 Å	0.000
2	C1-N2-C4-N5 -69°; N2-C4-N5-C6 108°; C4-N5-C6-O7 3°; N5-C6-C8-N9 -20°; C6-C8-N9-H22 159°	0.054
3	C1-N2-C4-N5 63°; N2-C4-N5-C6 -98°; C4-N5-C6-O7 -2°; N5-C6-C8-N9 166°; C6-C8-N9-H22 -76°; hydrogen bond N5-H···N11 2.01 Å	0.119
4	C1-N2-C4-N5 -168°; N2-C4-N5-C6 -107°; C4-N5-C6-O7 -2°; N5-C6-C8-N9 -21°; C6-C8-N9-H22 175°	0.159
5	C1-N2-C4-N5 -170°; N2-C4-N5-C6 -108°; C4-N5-C6-O7 -3°; N5-C6-C8-N9 164°; C6-C8-N9-H22 38°; hydrogen bond N5-H···N11 2.02 Å	0.162

Cc1ccc(CC(=O)/C=C/O)cc1

conformer	shape	energy above the lowest (eV)
1	C4-C5-C6-C7 61°; C5-C6-C7-O8 -119°; C6-C7-C9-C10 179°; C9-C10-O11-H23 0°	0.000
2	C4-C5-C6-C7 -64°; C5-C6-C7-O8 122°; C6-C7-C9-C10 -179°; C9-C10-O11-H23 0°	0.002
3	C4-C5-C6-C7 -118°; C5-C6-C7-O8 -127°; C6-C7-C9-C10 176°; C9-C10-O11-H23 -1°	0.002
4	C4-C5-C6-C7 -112°; C5-C6-C7-O8 -114°; C6-C7-C9-C10 -179°; C9-C10-O11-H23 -179°	0.034
5	C4-C5-C6-C7 -89°; C5-C6-C7-O8 2°; C6-C7-C9-C10 180°; C9-C10-O11-H23 0°	0.059

F[C@H]1SCN[C@H]1NCc1cc2ccccc2nn1

conformer	shape	energy above the lowest (eV)
1	N5-C6-N7-C8 -60°; C6-N7-C8-C9 72°; N7-C8-C9-C10 -138°	0.000
2	N5-C6-N7-C8 -60°; C6-N7-C8-C9 -78°; N7-C8-C9-C10 -22°	0.027
3	N5-C6-N7-C8 -60°; C6-N7-C8-C9 174°; N7-C8-C9-C10 119°	0.034
4	N5-C6-N7-C8 -55°; C6-N7-C8-C9 -63°; N7-C8-C9-C10 99°	0.070
5	N5-C6-N7-C8 174°; C6-N7-C8-C9 54°; N7-C8-C9-C10 -128°	0.079

FC(F)(F)O[C@H]1CCCC[C@H]1OCC[C@]12CCCC[C@H]1NCC2

conformer	shape	energy above the lowest (eV)
1	F1-C2-O5-C6 -63°; C2-O5-C6-C7 136°; C10-C11-O12-C13 -140°; C11-O12-C13-C14 80°; O12-C13-C14-C15 -170°; O5 on C6 equatorial; O12 on C11 axial; C14 on C15 axial; C23 on C15 equatorial; N21 on C20 axial	0.000
2	F1-C2-O5-C6 62°; C2-O5-C6-C7 112°; C10-C11-O12-C13 -160°; C11-O12-C13-C14 -172°; O12-C13-C14-C15 -174°	0.077
3	F1-C2-O5-C6 -58°; C2-O5-C6-C7 108°; C10-C11-O12-C13 -60°; C11-O12-C13-C14 -62°; O12-C13-C14-C15 -169°	0.172
4	F1-C2-O5-C6 57°; C2-O5-C6-C7 134°; C10-C11-O12-C13 -147°; C11-O12-C13-C14 164°; O12-C13-C14-C15 80°	0.212
5	F1-C2-O5-C6 59°; C2-O5-C6-C7 156°; C10-C11-O12-C13 -70°; C11-O12-C13-C14 -176°; O12-C13-C14-C15 -82°	0.312

FC(F)(F)O[C@H]1CCCC[C@H]1OCC[C@]12CCCC[C@@H]1NCC2

conformer	shape	energy above the lowest (eV)
1	F1-C2-O5-C6 -58°; C2-O5-C6-C7 112°; C10-C11-O12-C13 -159°; C11-O12-C13-C14 173°; O12-C13-C14-C15 -56°; O5 on C6 axial; O12 on C11 equatorial; C14 on C15 axial; C23 on C15 equatorial; N21 on C20 equatorial	0.000
2	F1-C2-O5-C6 60°; C2-O5-C6-C7 110°; C10-C11-O12-C13 -160°; C11-O12-C13-C14 177°; O12-C13-C14-C15 -80°	0.275
3	F1-C2-O5-C6 -179°; C2-O5-C6-C7 113°; C10-C11-O12-C13 86°; C11-O12-C13-C14 -177°; O12-C13-C14-C15 -168°; O5 on C6 equatorial; O12 on C11 axial; C14 on C15 axial; C23 on C15 equatorial; N21 on C20 equatorial	0.296
4	F1-C2-O5-C6 -148°; C2-O5-C6-C7 164°; C10-C11-O12-C13 -160°; C11-O12-C13-C14 -179°; O12-C13-C14-C15 167°	0.326
5	F1-C2-O5-C6 -63°; C2-O5-C6-C7 151°; C10-C11-O12-C13 -76°; C11-O12-C13-C14 -79°; O12-C13-C14-C15 -169°	0.375